Proton affinities of O=C(OCCNC1CCCOC1)C1CCCSC1 (computed, gas phase, 298.15 K, from a machine-learned potential, ±3 kJ/mol):

ion formed	atom	proton affinity (kJ/mol)
O=C(OCC[NH2+]C1CCCOC1)C1CCCSC1	N	975.6
O=C(OCCNC1CCCOC1)C1CCC[SH+]C1	S	858.2